Conformers of CC(C)[C@H](C=O)/C=C\C(F)(F)F, calculated (isolated molecules, atoms numbered as in the SMILES, hydrogens last, machine-learned potential, ±0.1 kcal/mol):

conformer,shape,energy above the lowest (kcal/mol)
1,C1-C2-C4-C5 173°; C2-C4-C5-O6 -21°; C2-C4-C7-C8 -136°; C7-C8-C9-F10 -55°,0.00
2,C1-C2-C4-C5 -166°; C2-C4-C5-O6 -117°; C2-C4-C7-C8 -98°; C7-C8-C9-F10 -130°,0.31
3,C1-C2-C4-C5 -164°; C2-C4-C5-O6 3°; C2-C4-C7-C8 -128°; C7-C8-C9-F10 -179°,0.69
4,C1-C2-C4-C5 63°; C2-C4-C5-O6 -105°; C2-C4-C7-C8 -97°; C7-C8-C9-F10 171°,0.86
5,C1-C2-C4-C5 61°; C2-C4-C5-O6 -107°; C2-C4-C7-C8 -91°; C7-C8-C9-F10 -95°,1.11